# Conformers of C#CC/N=C(/COC(C)=O)OC, calculated (gas phase, atoms numbered as in the SMILES, hydrogens last, ±0.1 kcal/mol)

| conformer | shape | ΔE (kcal/mol) |
| --- | --- | --- |
| 1 | C2-C3-N4-C5 -74°; N4-C5-C6-O7 115°; C5-C6-O7-C8 177°; C6-O7-C8-C9 178°; N4-C5-O11-C12 164° | 0.00 |
| 2 | C2-C3-N4-C5 175°; N4-C5-C6-O7 3°; C5-C6-O7-C8 75°; C6-O7-C8-C9 -169°; N4-C5-O11-C12 -170° | 0.16 |
| 3 | C2-C3-N4-C5 -175°; N4-C5-C6-O7 113°; C5-C6-O7-C8 177°; C6-O7-C8-C9 177°; N4-C5-O11-C12 170° | 0.19 |